## Enthalpies of isomers (calculated, gas phase, 298.15 K, ±0.3 kcal/mol)

### C10H11NO

| isomer | relative enthalpy (kcal/mol) |
| --- | --- |
| C=CCNc1cccc(C=O)c1 | 0.0 |
| C#Cc1cccc(NCCO)c1 | 23.4 |
| C#CCNc1cccc(CO)c1 | 28.8 |
| C#Cc1cccc(NCOC)c1 | 30.2 |
| C#CCNc1cccc(OC)c1 | 34.8 |

### C15H28BN2O4PS

| isomer | relative enthalpy (kcal/mol) |
| --- | --- |
| CC[P@@]([C@H](C#N)SC)[C@H]1CCCC[C@@]1(CB(O)O)OC1(NO)CC1 | 0.0 |
| CC[P@@]([C@H](C#N)SC)[C@@H]1CCCC[C@@]1(CB(O)O)OC1(NO)CC1 | 0.8 |
| CC[P@@]([C@@H](C#N)SC)[C@@H]1CCCC[C@@]1(CB(O)O)OC1(NO)CC1 | 2.9 |

### C12H19ClF4O2Si

| isomer | relative enthalpy (kcal/mol) |
| --- | --- |
| CO[C@@]1(C=O)C[C@@](F)([Si](C)(C)C)C[C@@H](C(F)(F)F)[C@H]1Cl | 0.0 |
| CO[C@@]1(C=O)C[C@](F)([Si](C)(C)C)C[C@@H](C(F)(F)F)[C@@H]1Cl | 5.6 |